Calculated reaction energies (isolated molecules, 298.15 K, from a machine-learned potential, ±2 kJ/mol):

reaction	reaction enthalpy (kJ/mol)	ΔG (kJ/mol)
FC=CCS + chlorine (ClCl) → FC=CC(S)Cl + hydrogen chloride (Cl)	-110	-108
FC=CCS + methane (C) → C=CF + CCS	16	10
FC=CCS + hydrogen bromide (Br) → FCC(Br)CS	-72	-25
FC=CCS + water (O) → OC(CF)CS	-48	1
FC=CCS + hydrogen ([H][H]) → FCCCS	-123	-86
FC=CCS + hydrogen chloride (Cl) → FCC(Cl)CS	-63	-16
FC=CCS + methane (C) → CC=CF + methanethiol (CS)	11	3
FC=CCS + hydrogen chloride (Cl) → FC(Cl)CCS	-69	-23
CCC1CCCO1 + chlorine (ClCl) → CCC1(Cl)CCCO1 + hydrogen chloride (Cl)	-155	-151
CCC1CCCO1 + methane (C) → ethane (CC) + CC1CCCO1	11	8
CCC1CCCO1 + chlorine (ClCl) → CCC1CC(Cl)CO1 + hydrogen chloride (Cl)	-127	-125
FC1COC(Br)C1 + ammonia (N) → NC1CC(F)CO1 + hydrogen bromide (Br)	0	3
FC1COC(Br)C1 + chlorine (ClCl) → FC1CC(Br)OC1Cl + hydrogen chloride (Cl)	-118	-115
FC1COC(Br)C1 + hydrogen chloride (Cl) → FC1COC(Cl)C1 + hydrogen bromide (Br)	6	6
FC1COC(Br)C1 + chlorine (ClCl) → FC1(Cl)COC(Br)C1 + hydrogen chloride (Cl)	-122	-118
FC1COC(Br)C1 → FC1C=COC1 + hydrogen bromide (Br)	65	20
CP(C)CCCCCl + chlorine (ClCl) → CP(C)C(Cl)CCCCl + hydrogen chloride (Cl)	-128	-127
CP(C)CCCCCl + water (O) → CP(C)CCCCO + hydrogen chloride (Cl)	29	32
CP(C)CCCCCl + methane (C) → CCCCP(C)C + chloromethane (CCl)	20	11
CP(C)CCCCCl + chlorine (ClCl) → CP(C)CCC(Cl)CCl + hydrogen chloride (Cl)	-129	-128
CP(C)CCCCCl + methane (C) → CCCCl + CCP(C)C	12	0
CP(C)CCCCCl → C=CCCP(C)C + hydrogen chloride (Cl)	62	14
NC1=CC1C1CC1 + hydrogen ([H][H]) → NC1CC1C1CC1	-198	-158
NC1=CC1C1CC1 + bromine (BrBr) → NC1(Br)C(Br)C1C1CC1	-194	-144
NC1=CC1C1CC1 + chlorine (ClCl) → NC1=CC1C1(Cl)CC1 + hydrogen chloride (Cl)	-136	-132
NC1=CC1C1CC1 + chlorine (ClCl) → NC1=CC1C1CC1Cl + hydrogen chloride (Cl)	-126	-121
NC1=CC1C1CC1 + hydrogen chloride (Cl) → NC1C(Cl)C1C1CC1	-130	-84
NC1=CC1C1CC1 + hydrogen bromide (Br) → NC1(Br)CC1C1CC1	-159	-111
NC1=CC1C1CC1 + hydrogen bromide (Br) → NC1C(Br)C1C1CC1	-138	-91
NC1=CC1C1CC1 + hydrogen chloride (Cl) → NC1(Cl)CC1C1CC1	-152	-104
CP(C)c1ncon1 + chlorine (ClCl) → CP(C)c1noc(Cl)n1 + hydrogen chloride (Cl)	-106	-104
CP(C)c1ncon1 + nitric acid (O[N+](=O)[O-]) → CP(C)c1noc([N+](=O)[O-])n1 + water (O)	-65	-60
CP(C)c1ncon1 + chlorine (ClCl) → CP(CCl)c1ncon1 + hydrogen chloride (Cl)	-110	-107
CCC=CCN(C)C + hydrogen bromide (Br) → CCCC(Br)CN(C)C	-71	-26
CCC=CCN(C)C + hydrogen bromide (Br) → CCC(Br)CCN(C)C	-76	-29
CCC=CCN(C)C + chlorine (ClCl) → CC(Cl)C=CCN(C)C + hydrogen chloride (Cl)	-131	-128
CCC=CCN(C)C + hydrogen chloride (Cl) → CCC(Cl)CCN(C)C	-68	-21
CCC=CCN(C)C + hydrogen ([H][H]) → CCCCCN(C)C	-115	-78
CCC=CCN(C)C + chlorine (ClCl) → CN(C)CC=CCCCl + hydrogen chloride (Cl)	-120	-118
CCC=CCN(C)C + hydrogen chloride (Cl) → CCCC(Cl)CN(C)C	-63	-17
CCC=CCN(C)C + water (O) → CCCC(O)CN(C)C	-52	-3
C#Cc1sc(O)cc1F + chlorine (ClCl) → C#Cc1sc(O)c(Cl)c1F + hydrogen chloride (Cl)	-112	-110
C#Cc1sc(O)cc1F + hydrogen ([H][H]) → C=Cc1sc(O)cc1F	-180	-143
C#Cc1sc(O)cc1F + methane (C) → acetylene (C#C) + Cc1sc(O)cc1F	29	28
C#Cc1sc(O)cc1F + nitric acid (O[N+](=O)[O-]) → C#Cc1sc(O)c([N+](=O)[O-])c1F + water (O)	-125	-116
NCCC(C=O)=NO + methane (C) → CCCN + O=CC=NO	40	30
NCCC(C=O)=NO + methane (C) → CCC(C=O)=NO + methylamine (CN)	22	13
NCCC(C=O)=NO + water (O) → NCCC(=NO)C(O)O	-26	28
NCCC(C=O)=NO + hydrogen ([H][H]) → NCCC(CO)=NO	-74	-35
NCCC(C=O)=NO + hydrogen ([H][H]) → NCCC(C=O)NO	-42	-4
NCCC(C=O)=NO + chlorine (ClCl) → NCC(Cl)C(C=O)=NO + hydrogen chloride (Cl)	-106	-104
NCCC(C=O)=NO + hydroxylamine (NO) → NCCC(C=NO)=NO + water (O)	-56	-50
NCCC(C=O)=NO + hydrogen cyanide (C#N) → N#CC(O)C(CCN)=NO	-47	-1
OB(O)C1=CCCC1 + hydrogen bromide (Br) → OB(O)C1(Br)CCCC1	-63	-16
OB(O)C1=CCCC1 + hydrogen chloride (Cl) → OB(O)C1(Cl)CCCC1	-55	-9
OB(O)C1=CCCC1 + hydrogen chloride (Cl) → OB(O)C1CCCC1Cl	-50	-3
OB(O)C1=CCCC1 + water (O) → OB(O)C1(O)CCCC1	-27	19
OB(O)C1=CCCC1 + bromine (BrBr) → OB(O)C1(Br)CCCC1Br	-112	-62
OB(O)C1=CCCC1 + chlorine (ClCl) → OB(O)C1=CCC(Cl)C1 + hydrogen chloride (Cl)	-128	-126
OB(O)C1=CCCC1 + hydrogen bromide (Br) → OB(O)C1CCCC1Br	-56	-10
OB(O)C1=CCCC1 + water (O) → OB(O)C1CCCC1O	-34	14
C=Cc1ccncc1O + hydrogen chloride (Cl) → CC(Cl)c1ccncc1O	-63	-15
C=Cc1ccncc1O + hydrogen ([H][H]) → CCc1ccncc1O	-123	-86
C=Cc1ccncc1O + water (O) → OCCc1ccncc1O	-45	5
C=Cc1ccncc1O + hydrogen chloride (Cl) → Oc1cnccc1CCCl	-58	-12
C=Cc1ccncc1O + nitric acid (O[N+](=O)[O-]) → C=Cc1cc([N+](=O)[O-])ncc1O + water (O)	-123	-117
C=Cc1ccncc1O + 1,3-butadiene (C=CC=C) → Oc1cnccc1C1CC=CCC1	-160	-97
C=Cc1ccncc1O + chlorine (ClCl) → C=Cc1cc(Cl)ncc1O + hydrogen chloride (Cl)	-126	-124
C=Cc1ccncc1O + methane (C) → ethylene (C=C) + Cc1ccncc1O	23	19